## Tautomers (computed, isolated molecules, 298.15 K, ±0.4 kcal/mol)

{"tautomer_a": "C=CC=C(Cl)C(O)=S", "tautomer_b": "C=CC=C(Cl)C(=O)S", "delta_h_a_to_b_kcal_per_mol": -4.5, "delta_g_a_to_b_kcal_per_mol": -4.9, "b_at_equilibrium": ">99"}